**Conformers (calculated, isolated molecules, atoms numbered as in the SMILES, hydrogens last, from a machine-learned potential, ±0.004 eV)**

FC(F)(F)Oc1cc2c(c(S)c1Br)O[C@@H](Cl)C2:

conformer,shape,energy above the lowest (eV)
1,F1-C2-O5-C6 -52°; C2-O5-C6-C7 -78°; C9-C10-S11-H19 -3°,0.000
2,F1-C2-O5-C6 52°; C2-O5-C6-C7 78°; C9-C10-S11-H19 -2°,0.002
3,F1-C2-O5-C6 61°; C2-O5-C6-C7 0°; C9-C10-S11-H19 -2°,0.048
4,F1-C2-O5-C6 -180°; C2-O5-C6-C7 0°; C9-C10-S11-H19 180°,0.105

FC(F)(F)Oc1cc2c(c3cnccc13)CCO2:

conformer,shape,energy above the lowest (eV)
1,F1-C2-O5-C6 175°; C2-O5-C6-C7 80°,0.000
2,F1-C2-O5-C6 -180°; C2-O5-C6-C7 -1°,0.010

FC(F)(F)Oc1cc2c(cn1)CCN2:

conformer,shape,energy above the lowest (eV)
1,F1-C2-O5-C6 -61°; C2-O5-C6-C7 178°,0.000
2,F1-C2-O5-C6 62°; C2-O5-C6-C7 -3°,0.079